Enthalpies of isomers (computed, isolated molecules, 298.15 K):

C13H11N (±1 kJ/mol)

isomer	ΔH relative to the lowest isomer listed (kJ/mol)
C(=C\c1cccnc1)/c1ccccc1	0
C(=C/c1cccnc1)/c1ccccc1	12

C14H24N2O2S (±1.2 kJ/mol)

isomer	ΔH relative to the lowest isomer listed (kJ/mol)
O=C(NC1CCCCC1)[C@]12OCC[C@@H]1CCNCS2	0
O=C(NC1CCCCC1)[C@]12OCC[C@H]1CCNCS2	6

C11H24N2Si (±3 kJ/mol)

isomer	ΔH relative to the lowest isomer listed (kJ/mol)
C[Si](C)(C)N1CN[C@H]2CCCC[C@@H]2C1	0
C[Si](C)(C)[C@H]1[C@H]2CC[C@H]2CC[C@H]1NN	227

C3H3N3OS (±0.8 kJ/mol)

isomer	ΔH relative to the lowest isomer listed (kJ/mol)
O/N=C\c1csnn1	0
O/N=C/c1csnn1	2

C17H26N2O3 (±4 kJ/mol)

isomer	ΔH relative to the lowest isomer listed (kJ/mol)
C[C@H]([C@@H](O)CC1(C(=O)O)CCCCC1)[C@@H](C)c1cccnn1	0
CCc1cccc(NC(=O)CO[C@H]2CN(C(C)(C)C)CO2)c1	5
C=C[C@H]1C[C@H]2C[C@H](NC(=O)N3CCCC3)CC[C@]21C(=O)OC	10
CC(=O)[C@H](Cc1ncoc1CCO)[C@H]1NCC[C@H]2CCC[C@H]21	17
CC[C@H]1C[C@@H](C(=O)Oc2ccn[nH]2)[C@H](C)[C@]2(CCO)CC[C@H]12	85
COC(=O)[C@H](C)c1cc(C)ccc1NC[C@H]1CCNOCC1	135
C#C[C@]1(NC(=O)[C@]23CCCCC[C@@H]2CCOC3)NCCCO1	180
CC(C)(C)[C@H]1CC[C@H](C(=C\CCCc2ccno2)/C=N/O)O1	308

C13H12OS (±1 kJ/mol)

isomer	ΔH relative to the lowest isomer listed (kJ/mol)
CSc1cccc(/C=C/c2ccco2)c1	0
CSc1cccc(/C=C\c2ccco2)c1	14

C9H13NSi (±0.9 kJ/mol)

isomer	ΔH relative to the lowest isomer listed (kJ/mol)
Nc1ccc(/C=C/C[SiH3])cc1	0
Nc1ccc(/C=C\C[SiH3])cc1	5

C14H18N6O3 (±1.4 kJ/mol)

isomer	ΔH relative to the lowest isomer listed (kJ/mol)
NNc1noc(C(=O)OC2CCCCC2)c1/C=C/c1nnc[nH]1	0
NNc1noc(C(=O)OC2CCCCC2)c1/C=C\c1nnc[nH]1	3